# Calculated effects of one substituent (gas phase, 298.15 K, ±0.5 kcal/mol)

## Bond dissociation enthalpy

substituent: molecule, product, bond dissociation enthalpy (kcal/mol)
- methoxycarbonyl: COC(=O)CNC(=O)CCl, [CH2]C(=O)OC + [NH]C(=O)CCl, 95.1
- chloro: O=C(CCl)NCCl, [NH]C(=O)CCl + [CH2]Cl, 97.2
- isopropyl: CC(C)CNC(=O)CCl, [CH2]C(C)C + [NH]C(=O)CCl, 100.2
- amino: NCNC(=O)CCl, [CH2]N + [NH]C(=O)CCl, 95.5
- formyl: O=CCNC(=O)CCl, [CH2]C=O + [NH]C(=O)CCl, 92.3
- benzyl: O=C(CCl)NCCc1ccccc1, [NH]C(=O)CCl + [CH2]Cc1ccccc1, 101.0
- hydroxymethyl: O=C(CCl)NCCO, [NH]C(=O)CCl + [CH2]CO, 101.1
- H: CNC(=O)CCl, [CH3] + [NH]C(=O)CCl, 98.0

## Deprotonation enthalpy

substituent: molecule, product, deprotonation enthalpy (kcal/mol)
- methoxy: COCC(N)C(=O)O, COC[C-](N)C(=O)O, 362.6
- carboxy: NC(CC(=O)O)C(=O)O, N[C-](CC(=O)O)C(=O)O, 348.6
- difluoromethyl: NC(CC(F)F)C(=O)O, N[C-](CC(F)F)C(=O)O, 359.7
- H: CC(N)C(=O)O, C[C-](N)C(=O)O, 370.4
- isopropenyl: C=C(C)CC(N)C(=O)O, C=C(C)C[C-](N)C(=O)O, 365.5
- mercapto: NC(CS)C(=O)O, N[C-](CS)C(=O)O, 361.1

substituent: molecule, product, deprotonation enthalpy (kcal/mol)
- 2-oxopropyl: CC(=O)CNC(=S)NBr, CC(=O)CNC(=S)[N-]Br, 327.9
- methylsulfinyl: CS(=O)NC(=S)NBr, CS(=O)NC(=S)[N-]Br, 321.2
- H: NC(=S)NBr, NC(=S)[N-]Br, 330.6
- chloromethyl: S=C(NBr)NCCl, S=C([N-]Br)NCCl, 324.5
- cyclopropyl: S=C(NBr)NC1CC1, S=C([N-]Br)NC1CC1, 332.5
- ethyl: CCNC(=S)NBr, CCNC(=S)[N-]Br, 333.2